**Bonds broken and formed, calculated (gas phase, 298.15 K, bond dissociation enthalpies in kJ/mol, from a machine-learned potential, ±1.9 kJ/mol)**

C=CC=Cc1cccc(-c2cccs2)c1 + ClCl (chlorine) → C=CC=Cc1ccc(Cl)c(-c2cccs2)c1 + Cl (hydrogen chloride)
Broken: C-H in C=CC=Cc1cccc(-c2cccs2)c1 472.7, Cl-Cl in ClCl (chlorine) 242.0
Formed: C-Cl in C=CC=Cc1ccc(Cl)c(-c2cccs2)c1 397.9, H-Cl in Cl (hydrogen chloride) 431.1
ΔH = 714.7 - 829.0 = -114.3 kJ/mol

Brc1cncs1 + [H][H] (hydrogen) → Br (hydrogen bromide) + c1cscn1
Broken: Br-C in Brc1cncs1 349.6, H-H in [H][H] (hydrogen) 435.4
Formed: Br-H in Br (hydrogen bromide) 364.7, C-H in c1cscn1 497.3
ΔH = 785.0 - 862.0 = -77.0 kJ/mol

SCC=CCBr + OO (hydrogen peroxide) → OC=CCS + OCBr
Broken: C-C in SCC=CCBr 424.8, O-O in OO (hydrogen peroxide) 209.5
Formed: C-O in OC=CCS 462.0, C-O in OCBr 397.4
ΔH = 634.3 - 859.4 = -225.1 kJ/mol